A distorted molecule, calculated positions (Å), displacements from the relaxed shape (Å), forces (eV/Å, ±0.009) and work on the way back, half of force times distance (eV). Atoms in the order of the SMILES, hydrogens last

CC#C/C=C\C=C\c1ccc(N)cc1

27
positions, displacements, forces, work
C 3.922 -3.156 1.408 -0.009 0.010 0.012 1.984 -0.890 -0.624 0.017
C 3.928 -1.810 0.920 0.037 -0.021 0.004 -0.483 5.956 -1.856 0.075
C 3.869 -0.595 0.531 0.015 0.051 0.011 0.250 -6.573 1.938 0.155
C 3.844 0.700 0.042 0.011 0.000 -0.016 -1.281 0.218 0.174 0.008
C 2.711 1.369 -0.232 0.008 -0.004 0.018 -1.077 0.591 -0.715 0.012
C 1.342 0.810 -0.172 -0.031 -0.016 -0.015 2.539 1.558 -0.120 0.051
C 0.291 1.540 -0.504 0.019 0.009 -0.020 -2.189 -1.401 0.601 0.033
C -1.130 1.091 -0.406 -0.020 0.021 0.021 2.519 -0.517 -0.040 0.031
C -2.129 1.930 -0.793 0.011 -0.008 0.007 -0.644 0.576 0.012 0.006
C -3.446 1.545 -0.751 0.025 -0.006 0.014 -1.291 0.139 -0.297 0.019
C -3.826 0.275 -0.369 -0.007 0.009 -0.017 0.564 -1.428 0.502 0.013
N -5.169 -0.140 -0.248 -0.012 -0.023 0.006 -0.002 1.358 -0.641 0.018
C -2.790 -0.622 -0.012 0.009 -0.009 -0.040 0.063 0.053 0.703 0.014
C -1.446 -0.197 0.001 0.028 0.021 0.013 -1.406 -1.477 0.008 0.035
H 3.593 -3.214 2.411 0.033 0.015 -0.006 -0.425 -0.056 1.079 0.011
H 4.977 -3.555 1.376 0.028 -0.005 -0.005 -1.028 0.274 0.089 0.015
H 3.325 -3.806 0.793 0.010 0.004 0.022 -0.327 -0.231 -0.238 0.005
H 4.765 1.173 -0.034 -0.024 -0.022 0.011 1.491 0.956 -0.254 0.030
H 2.799 2.404 -0.594 0.002 0.007 -0.001 -0.045 -0.489 0.204 0.002
H 1.307 -0.160 0.192 0.014 0.037 0.002 -0.409 -1.718 0.540 0.034
H 0.421 2.519 -0.825 0.014 -0.034 0.001 0.320 1.718 -0.606 0.027
H -1.888 2.921 -1.096 0.002 -0.019 0.030 0.133 0.594 -0.254 0.009
H -4.243 2.213 -1.036 0.003 -0.037 0.019 0.043 0.372 -0.084 0.008
H -5.302 -1.126 -0.353 0.009 -0.017 -0.036 -0.014 -0.287 -0.095 -0.004
H -5.798 0.394 -0.863 -0.017 0.002 -0.006 0.449 -0.571 0.550 0.006
H -3.083 -1.613 0.396 -0.028 -0.001 0.039 0.414 0.660 -0.506 0.016
H -0.704 -0.955 0.277 0.009 -0.030 -0.010 -0.149 0.616 -0.070 0.010

Sum of the work: 0.655 eV. Energy above the relaxed shape: 0.664 eV